## Conformers, computed (gas phase, atoms numbered as in the SMILES, hydrogens last, ±0.1 kcal/mol)

### C[P@@](OCc1scc(CN)c1Cl)[C@H](C(=O)O)[C@@H](Br)OC(F)(F)F

conformer,shape,ΔE (kcal/mol)
1,C1-P2-O3-C4 -136°; P2-O3-C4-C5 -56°; O3-C4-C5-S6 -73°; C7-C8-C9-N10 -105°; C8-C9-N10-H32 179°,0.00
2,C1-P2-O3-C4 -108°; P2-O3-C4-C5 67°; O3-C4-C5-S6 -102°; C7-C8-C9-N10 104°; C8-C9-N10-H32 66°,1.31
3,C1-P2-O3-C4 -144°; P2-O3-C4-C5 172°; O3-C4-C5-S6 91°; C7-C8-C9-N10 10°; C8-C9-N10-H32 72°; hydrogen bond O16-H···O3 1.77 Å,2.08
4,C1-P2-O3-C4 -129°; P2-O3-C4-C5 -76°; O3-C4-C5-S6 98°; C7-C8-C9-N10 110°; C8-C9-N10-H32 -55°,2.80
5,C1-P2-O3-C4 40°; P2-O3-C4-C5 -114°; O3-C4-C5-S6 96°; C7-C8-C9-N10 -108°; C8-C9-N10-H32 -63°,3.06

### C[P@@](OCc1scc(CN)c1Cl)[C@H](C(=O)O)[C@H](Br)OC(F)(F)F

conformer,shape,ΔE (kcal/mol)
1,C1-P2-O3-C4 -137°; P2-O3-C4-C5 -83°; O3-C4-C5-S6 101°; C7-C8-C9-N10 -100°; C8-C9-N10-H32 163°; hydrogen bond O16-H···N10 1.81 Å,0.00
2,C1-P2-O3-C4 -146°; P2-O3-C4-C5 -71°; O3-C4-C5-S6 95°; C7-C8-C9-N10 108°; C8-C9-N10-H32 -54°,2.81
3,C1-P2-O3-C4 -144°; P2-O3-C4-C5 -65°; O3-C4-C5-S6 -77°; C7-C8-C9-N10 -103°; C8-C9-N10-H32 -65°,3.83
4,C1-P2-O3-C4 -166°; P2-O3-C4-C5 48°; O3-C4-C5-S6 66°; C7-C8-C9-N10 109°; C8-C9-N10-H32 64°,4.24
5,C1-P2-O3-C4 -154°; P2-O3-C4-C5 -72°; O3-C4-C5-S6 100°; C7-C8-C9-N10 -108°; C8-C9-N10-H32 54°,6.74

### C[P@@](c1c(N)c(NN)nn1C(=O)OCC(N)=O)[C@@H](S)[N+](=O)[O-]

conformer,shape,ΔE (kcal/mol)
1,C1-P2-C3-C4 -146°; C3-C4-N5-H26 17°; C4-C6-N7-N8 49°; C6-N7-N8-H29 87°; N9-N10-C11-O12 168°,0.00
2,C1-P2-C3-C4 77°; C3-C4-N5-H26 174°; C4-C6-N7-N8 45°; C6-N7-N8-H29 -157°; N9-N10-C11-O12 -151°; hydrogen bond N5-H···O21 2.02 Å,0.89
3,C1-P2-C3-C4 102°; C3-C4-N5-H26 -163°; C4-C6-N7-N8 -48°; C6-N7-N8-H29 -85°; N9-N10-C11-O12 -168°,2.27
4,C1-P2-C3-C4 1°; C3-C4-N5-H26 148°; C4-C6-N7-N8 -174°; C6-N7-N8-H29 -87°; N9-N10-C11-O12 166°; hydrogen bond N16-H···O12 2.08 Å,2.43
5,C1-P2-C3-C4 81°; C3-C4-N5-H26 80°; C4-C6-N7-N8 173°; C6-N7-N8-H29 87°; N9-N10-C11-O12 -163°; hydrogen bond N5-H···O21 2.05 Å; hydrogen bond N16-H···O12 2.08 Å,2.51